Calculated conformers (isolated molecules, atoms numbered as in the SMILES, hydrogens last, machine-learned potential, ±0.1 kcal/mol):

**C[C@]12CO[C@]1(C=O)CCCSCN2**

conformer: shape | energy above the lowest (kcal/mol)
1: O4-C5-C6-O7 -96° | 0.00
2: O4-C5-C6-O7 -125° | 1.37
3: O4-C5-C6-O7 -1° | 1.72
4: O4-C5-C6-O7 112° | 5.10
5: O4-C5-C6-O7 -108° | 5.77

**C[C@]12CO[C@H]1[C@H]([C@@H](N)C(F)(F)F)[C@H](OC(=O)c1cnno1)C2**

1: C5-C6-C7-N8 54°; C6-C7-N8-H31 60°; C6-C7-C9-F10 -176°; C6-C13-O14-C15 162°; C13-O14-C15-O16 2° | 0.00
2: C5-C6-C7-N8 -40°; C6-C7-N8-H31 71°; C6-C7-C9-F10 -64°; C6-C13-O14-C15 77°; C13-O14-C15-O16 -1° | 0.50
3: C5-C6-C7-N8 53°; C6-C7-N8-H31 57°; C6-C7-C9-F10 65°; C6-C13-O14-C15 165°; C13-O14-C15-O16 -1° | 1.02
4: C5-C6-C7-N8 -49°; C6-C7-N8-H31 169°; C6-C7-C9-F10 176°; C6-C13-O14-C15 163°; C13-O14-C15-O16 -1° | 1.27
5: C5-C6-C7-N8 168°; C6-C7-N8-H31 70°; C6-C7-C9-F10 169°; C6-C13-O14-C15 164°; C13-O14-C15-O16 1° | 1.37

**C[C@]12CO[C@H]1[C@@H]([C@H](N)C(F)(F)F)[C@H](OC(=O)c1cnno1)C2**

1: C5-C6-C7-N8 67°; C6-C7-N8-H31 -59°; C6-C7-C9-F10 -172°; C6-C13-O14-C15 166°; C13-O14-C15-O16 3°; hydrogen bond N8-H···O4 2.19 Å | 0.00
2: C5-C6-C7-N8 66°; C6-C7-N8-H31 -59°; C6-C7-C9-F10 67°; C6-C13-O14-C15 166°; C13-O14-C15-O16 2°; hydrogen bond N8-H···O4 2.16 Å | 0.61
3: C5-C6-C7-N8 -68°; C6-C7-N8-H31 -70°; C6-C7-C9-F10 56°; C6-C13-O14-C15 159°; C13-O14-C15-O16 3° | 1.69
4: C5-C6-C7-N8 -59°; C6-C7-N8-H31 68°; C6-C7-C9-F10 170°; C6-C13-O14-C15 156°; C13-O14-C15-O16 3° | 2.99

**C[C@]12CO[C@H]1[C@@H]([C@H](N)C(F)(F)F)[C@@H](OC(=O)c1cnno1)C2**

1: C5-C6-C7-N8 59°; C6-C7-N8-H31 -51°; C6-C7-C9-F10 -175°; C6-C13-O14-C15 -88°; C13-O14-C15-O16 -8°; hydrogen bond N8-H···O4 2.09 Å | 0.00
2: C5-C6-C7-N8 59°; C6-C7-N8-H31 -52°; C6-C7-C9-F10 66°; C6-C13-O14-C15 -89°; C13-O14-C15-O16 -9°; hydrogen bond N8-H···O4 2.13 Å | 0.88
3: C5-C6-C7-N8 -57°; C6-C7-N8-H31 -69°; C6-C7-C9-F10 58°; C6-C13-O14-C15 -162°; C13-O14-C15-O16 0° | 1.72
4: C5-C6-C7-N8 -52°; C6-C7-N8-H31 -176°; C6-C7-C9-F10 175°; C6-C13-O14-C15 -161°; C13-O14-C15-O16 -1° | 2.28
5: C5-C6-C7-N8 -48°; C6-C7-N8-H31 72°; C6-C7-C9-F10 -174°; C6-C13-O14-C15 -158°; C13-O14-C15-O16 -2° | 2.56

**C[C@]12COC[C@H]1CC[C@H]2S(N)(=O)=O**

1: C8-C9-S10-N11 -71°; C9-S10-N11-H27 118° | 0.00
2: C8-C9-S10-N11 -60°; C9-S10-N11-H27 117° | 1.54
3: C8-C9-S10-N11 58°; C9-S10-N11-H27 119° | 2.42
4: C8-C9-S10-N11 -171°; C9-S10-N11-H27 114° | 2.58

**C[C@]12COC[C@H]1CC[C@@H]2S(N)(=O)=O**

1: C8-C9-S10-N11 69°; C9-S10-N11-H27 -122° | 0.00
2: C8-C9-S10-N11 -52°; C9-S10-N11-H27 -114° | 1.02
3: C8-C9-S10-N11 56°; C9-S10-N11-H27 -115° | 2.05
4: C8-C9-S10-N11 169°; C9-S10-N11-H27 -120° | 2.33